Conformers, computed (isolated molecules, atoms numbered as in the SMILES, hydrogens last, ±0.4 kJ/mol):

OCSSCc1ccco1

| conformer | shape | relative energy (kJ/mol) |
| --- | --- | --- |
| 1 | H11-O1-C2-S3 62°; O1-C2-S3-S4 -55°; C2-S3-S4-C5 -88°; S3-S4-C5-C6 58°; S4-C5-C6-C7 -111° | 0.00 |
| 2 | H11-O1-C2-S3 -73°; O1-C2-S3-S4 78°; C2-S3-S4-C5 -87°; S3-S4-C5-C6 117°; S4-C5-C6-C7 107° | 1.96 |
| 3 | H11-O1-C2-S3 -65°; O1-C2-S3-S4 70°; C2-S3-S4-C5 -104°; S3-S4-C5-C6 60°; S4-C5-C6-C7 -115° | 3.81 |
| 4 | H11-O1-C2-S3 69°; O1-C2-S3-S4 -55°; C2-S3-S4-C5 95°; S3-S4-C5-C6 71°; S4-C5-C6-C7 -101° | 8.72 |

S[C@]1(/C=C/c2ccccc2)CCC[C@H](Cl)CC1

| conformer | shape | relative energy (kJ/mol) |
| --- | --- | --- |
| 1 | H18-S1-C2-C3 54°; S1-C2-C3-C4 -116°; C3-C4-C5-C6 -10° | 0.00 |
| 2 | H18-S1-C2-C3 69°; S1-C2-C3-C4 -119°; C3-C4-C5-C6 171° | 1.03 |
| 3 | H18-S1-C2-C3 -69°; S1-C2-C3-C4 118°; C3-C4-C5-C6 19° | 1.35 |
| 4 | H18-S1-C2-C3 -59°; S1-C2-C3-C4 -2°; C3-C4-C5-C6 162° | 5.28 |
| 5 | H18-S1-C2-C3 -168°; S1-C2-C3-C4 -117°; C3-C4-C5-C6 -172° | 5.30 |

S[C@]1(/C=C/c2ccccc2)CCC[C@@H](Cl)CC1

| conformer | shape | relative energy (kJ/mol) |
| --- | --- | --- |
| 1 | H18-S1-C2-C3 -55°; S1-C2-C3-C4 120°; C3-C4-C5-C6 18° | 0.00 |
| 2 | H18-S1-C2-C3 69°; S1-C2-C3-C4 -121°; C3-C4-C5-C6 -16° | 2.58 |
| 3 | H18-S1-C2-C3 52°; S1-C2-C3-C4 117°; C3-C4-C5-C6 -162° | 4.85 |
| 4 | H18-S1-C2-C3 -60°; S1-C2-C3-C4 -2°; C3-C4-C5-C6 -18° | 5.81 |
| 5 | H18-S1-C2-C3 55°; S1-C2-C3-C4 -122°; C3-C4-C5-C6 -17° | 8.49 |

S[C@]1(/C=C\c2ccccc2)CCC[C@@H](Cl)CC1

| conformer | shape | relative energy (kJ/mol) |
| --- | --- | --- |
| 1 | H18-S1-C2-C3 58°; S1-C2-C3-C4 -111°; C3-C4-C5-C6 -111° | 0.00 |
| 2 | H18-S1-C2-C3 -63°; S1-C2-C3-C4 -92°; C3-C4-C5-C6 -128° | 0.49 |

CP(C)N1[C@H](Oc2ccccn2)O[C@H](OC(F)(F)F)C[C@@H]1C=O

| conformer | shape | relative energy (kJ/mol) |
| --- | --- | --- |
| 1 | C1-P2-N4-C5 115°; N4-C5-O6-C7 165°; C5-O6-C7-C8 172°; O13-C14-O15-C16 89°; C14-O15-C16-F17 -177° | 0.00 |
| 2 | C1-P2-N4-C5 57°; N4-C5-O6-C7 156°; C5-O6-C7-C8 175°; O13-C14-O15-C16 89°; C14-O15-C16-F17 -56° | 8.30 |
| 3 | C1-P2-N4-C5 -114°; N4-C5-O6-C7 153°; C5-O6-C7-C8 -179°; O13-C14-O15-C16 88°; C14-O15-C16-F17 -179°; P2 on N4 equatorial; O6 on C5 equatorial; O15 on C14 equatorial; C22 on C21 equatorial | 17.43 |
| 4 | C1-P2-N4-C5 -29°; N4-C5-O6-C7 160°; C5-O6-C7-C8 171°; O13-C14-O15-C16 -41°; C14-O15-C16-F17 -45°; P2 on N4 equatorial; O6 on C5 equatorial; O15 on C14 equatorial; C22 on C21 equatorial | 17.82 |
| 5 | C1-P2-N4-C5 -32°; N4-C5-O6-C7 -67°; C5-O6-C7-C8 -1°; O13-C14-O15-C16 78°; C14-O15-C16-F17 171°; P2 on N4 equatorial; O6 on C5 equatorial; O15 on C14 equatorial; C22 on C21 equatorial | 21.42 |

CP(C)N1[C@H](Oc2ccccn2)O[C@@H](OC(F)(F)F)C[C@H]1C=O

| conformer | shape | relative energy (kJ/mol) |
| --- | --- | --- |
| 1 | C1-P2-N4-C5 30°; N4-C5-O6-C7 161°; C5-O6-C7-C8 171°; O13-C14-O15-C16 -89°; C14-O15-C16-F17 51°; P2 on N4 axial; O6 on C5 equatorial; O15 on C14 axial; C22 on C21 axial | 0.00 |
| 2 | C1-P2-N4-C5 -63°; N4-C5-O6-C7 154°; C5-O6-C7-C8 168°; O13-C14-O15-C16 81°; C14-O15-C16-F17 -46°; P2 on N4 equatorial; O6 on C5 axial; O15 on C14 equatorial; C22 on C21 equatorial | 1.97 |
| 3 | C1-P2-N4-C5 -64°; N4-C5-O6-C7 154°; C5-O6-C7-C8 165°; O13-C14-O15-C16 41°; C14-O15-C16-F17 43°; P2 on N4 equatorial; O6 on C5 axial; O15 on C14 equatorial; C22 on C21 equatorial | 4.25 |
| 4 | C1-P2-N4-C5 -44°; N4-C5-O6-C7 -53°; C5-O6-C7-C8 172°; O13-C14-O15-C16 -65°; C14-O15-C16-F17 -165° | 10.37 |
| 5 | C1-P2-N4-C5 -133°; N4-C5-O6-C7 46°; C5-O6-C7-C8 66°; O13-C14-O15-C16 -89°; C14-O15-C16-F17 -65° | 10.58 |